Geometry and vibrations (calculated, isolated molecules, Å, at the energy minimum)

**O=C(Nc1ccccc1)n1nnnc1/C=C/[C@H](O)c1ccccc1, C17H15N5O2**

Vibrational wavenumbers, cm⁻¹: 8, 22, 22, 39, 42, 54, 60, 117, 118, 139, 163, 204, 233, 236, 243, 259, 277, 320, 346, 360, 366, 410, 412, 449, 513, 520, 553, 598, 620, 624, 627, 647, 659, 701, 704, 711, 734, 757, 767, 781, 815, 824, 848, 856, 862, 898, 901, 923, 935, 972, 987, 991, 1007, 1010, 1016, 1018, 1019, 1019, 1049, 1051, 1099, 1107, 1119, 1122, 1134, 1174, 1175, 1190, 1197, 1203, 1211, 1222, 1249, 1270, 1294, 1321, 1326, 1332, 1343, 1348, 1363, 1376, 1406, 1445, 1483, 1490, 1530, 1534, 1540, 1589, 1635, 1649, 1652, 1656, 1703, 1813, 2989, 3172, 3174, 3181, 3182, 3190, 3191, 3199, 3201, 3209, 3213, 3254, 3254, 3573, 3843
Zero-point energy: 793 kJ/mol
Entropy at 298.15 K (vibrations below 60 cm^-1 counted as 60): 624.7 J/(mol K)
Rotational constants (GHz): 0.561, 0.086, 0.080

39
O=C(Nc1ccccc1)n1nnnc1/C=C/[C@H](O)c1ccccc1 C17H15N5O2
N 1.897 -2.903 -0.695
C 0.943 -6.576 -2.477
C -0.081 -5.748 -2.038
C 2.551 -4.951 -1.725
H 2.886 -2.719 -0.605
H -1.749 5.160 -1.788
N 1.850 -0.836 0.305
C -2.106 4.883 2.044
C 1.086 -1.933 -0.232
C -1.638 3.864 -0.086
H -1.372 2.988 -0.662
H -1.677 2.567 3.058
N 3.591 0.242 0.839
C 1.516 -4.123 -1.288
C -2.316 6.107 1.415
C -1.766 3.757 1.300
H -3.360 1.860 1.512
H -2.581 6.976 2.001
O -2.492 1.451 1.517
C -1.850 5.083 -0.714
C -1.562 2.419 1.977
C 0.075 0.748 1.108
C 0.189 -4.519 -1.443
H -1.111 -6.053 -2.157
C -2.189 6.208 0.036
N 3.207 -0.852 0.293
H 3.074 -6.803 -2.652
O -0.119 -1.898 -0.224
H 3.579 -4.634 -1.600
H 0.633 2.527 2.077
N 2.533 0.996 1.221
H -0.717 0.106 0.760
C 2.264 -6.171 -2.317
C -0.181 1.902 1.731
H -2.209 4.801 3.119
H -0.610 -3.881 -1.106
C 1.447 0.323 0.888
H -2.351 7.157 -0.455
H 0.717 -7.527 -2.938

**O=C(Nc1ccccc1C#Cc1cnncn1)c1ncco1, C15H9N5O2**

Vibrational wavenumbers, cm⁻¹: 28, 33, 39, 49, 56, 83, 87, 124, 132, 187, 199, 236, 266, 283, 300, 347, 362, 391, 488, 494, 509, 554, 571, 572, 574, 610, 622, 650, 674, 679, 744, 749, 774, 782, 795, 803, 835, 883, 886, 896, 902, 932, 948, 974, 974, 993, 994, 1007, 1060, 1063, 1113, 1118, 1142, 1148, 1153, 1179, 1195, 1198, 1262, 1271, 1307, 1319, 1336, 1338, 1366, 1414, 1472, 1494, 1504, 1534, 1543, 1573, 1588, 1594, 1630, 1653, 1772, 2269, 3188, 3193, 3203, 3206, 3216, 3251, 3275, 3309, 3548
Zero-point energy: 581 kJ/mol
Entropy at 298.15 K (vibrations below 60 cm^-1 counted as 60): 574.5 J/(mol K)
Rotational constants (GHz): 0.310, 0.218, 0.128

31
O=C(Nc1ccccc1C#Cc1cnncn1)c1ncco1 C15H9N5O2
C -0.002 -3.115 -0.569
H -3.229 -2.643 1.690
H 3.386 4.196 -1.560
C -2.310 0.363 1.652
C 1.351 -1.148 -1.115
O -3.384 0.516 2.440
H -0.180 3.912 0.817
C 1.485 0.050 -0.993
N 0.565 -5.189 -1.341
H -0.686 -2.505 0.007
C 2.561 2.232 -1.342
H 3.316 1.743 -1.941
N -0.444 1.238 0.528
N -0.262 -4.410 -0.635
C -3.126 -1.583 1.834
O -1.790 2.674 1.728
H 2.247 -5.275 -2.495
N -2.098 -0.855 1.257
C 1.542 1.457 -0.784
C 2.596 3.600 -1.127
C -3.901 -0.738 2.551
C -1.500 1.571 1.320
H -4.784 -0.846 3.152
C 1.604 -4.611 -1.934
C 0.583 3.448 0.216
C 1.112 -2.549 -1.214
N 1.939 -3.317 -1.917
C 0.544 2.070 0.003
H 1.629 5.263 -0.179
C 1.608 4.196 -0.350
H -0.373 0.255 0.299

**O=C(Nc1ccccc1C(=O)Nc1ncno1)c1ncsn1, C12H8N6O3S**

Vibrational wavenumbers, cm⁻¹: 22, 28, 34, 40, 60, 66, 85, 107, 141, 184, 210, 212, 236, 277, 309, 328, 382, 395, 418, 494, 503, 508, 542, 576, 597, 637, 642, 669, 676, 710, 756, 764, 773, 784, 799, 814, 821, 855, 857, 874, 875, 889, 901, 926, 929, 972, 973, 978, 1013, 1020, 1074, 1091, 1155, 1184, 1191, 1202, 1239, 1256, 1273, 1281, 1323, 1332, 1344, 1399, 1411, 1475, 1489, 1500, 1522, 1554, 1575, 1630, 1650, 1655, 1759, 1769, 3184, 3196, 3214, 3236, 3259, 3272, 3472, 3636
Zero-point energy: 541 kJ/mol
Entropy at 298.15 K (vibrations below 60 cm^-1 counted as 60): 582.4 J/(mol K)
Rotational constants (GHz): 0.331, 0.160, 0.110

30
O=C(Nc1ccccc1C(=O)Nc1ncno1)c1ncsn1 C12H8N6O3S
H -3.182 -1.537 3.361
C 0.455 -0.963 -0.521
C 1.082 -1.968 -2.682
C -1.124 -2.361 0.819
H 2.771 4.468 -0.537
H -2.490 -3.504 2.010
H -0.563 -2.385 -1.631
C -2.066 -2.529 1.820
H -0.801 -3.223 0.252
C -2.445 -1.428 2.578
O -1.611 2.652 2.387
H 1.978 -2.900 -5.495
C -1.881 -0.180 2.360
C 1.904 4.391 0.100
H -2.176 0.668 2.953
O 2.273 -1.392 -2.730
C -0.548 -1.113 0.566
H 0.519 1.217 0.539
C 1.866 -2.475 -4.513
O 1.339 -0.133 -0.528
N 0.752 -2.653 -3.736
N 0.296 -1.865 -1.566
N 0.028 4.776 1.588
C 0.237 3.542 1.189
N 1.281 3.271 0.350
S 1.183 5.712 0.902
N -0.298 1.226 1.140
N 2.807 -1.744 -3.993
C -0.912 -0.006 1.365
C -0.672 2.436 1.652